# Computed electron affinities of radicals (gas phase, 298.15 K, ±0.02 eV)

| radical | anion | electron affinity (eV) |
| --- | --- | --- |
| [CH2]C(=O)CCCC(C)=O | [CH2-]C(=O)CCCC(C)=O | 2.053 |
| CC(=O)[CH]CCC(C)=O | CC(=O)[CH-]CCC(C)=O | 1.992 |
| CC(C)c1cccc2cc(C[O])[nH]c12 | CC(C)c1cccc2cc(C[O-])[nH]c12 | 2.651 |
| CC(C)c1cccc2c1[N]C(CO)=C2 | CC(C)c1cccc2cc(CO)[n-]c12 | 2.641 |
| [CH2]C(=O)CCCCCC(=O)O | [CH2-]C(=O)CCCCCC(=O)O | 2.872 |
| CC(=O)[CH]CCCCC(=O)O | CC(=O)[CH-]CCCCC(=O)O | 2.796 |
| CC(=O)CCCC[CH]C(=O)O | CC(=O)CCCC[CH-]C(=O)O | 1.977 |
| CC(=O)CCCCCC([O])=O | CC(=O)CCCCCC(=O)[O-] | 3.669 |
| [CH2]C(=O)Nc1cnccc1-c1ccccc1 | [CH2-]C(=O)Nc1cnccc1-c1ccccc1 | 2.049 |
| CC(=O)[N]c1cnccc1-c1ccccc1 | CC(=O)[N-]c1cnccc1-c1ccccc1 | 2.898 |
| CCc1cc(C)cc(C(=N[O])C(Oc2cn[nH]c2)SC)c1NO | CCc1cc(C)cc(C(=N[O-])C(Oc2cn[nH]c2)SC)c1NO | 2.439 |
| CCc1cc(C)cc(C(=NO)C(OC2=C[N]N=C2)SC)c1NO | CCc1cc(C)cc(C(=NO)C(Oc2cn[n-]c2)SC)c1NO | 3.062 |
| CCc1cc(C)cc(C(=NO)C(Oc2cn[nH]c2)SC)c1[N]O | CCc1cc(C)cc(C(=NO)C(Oc2cn[nH]c2)SC)c1[N-]O | 1.700 |
| CCc1cc(C)cc(C(=NO)C(Oc2cn[nH]c2)SC)c1N[O] | CCc1cc(C)cc(C(=NO)C(Oc2cn[nH]c2)SC)c1N[O-] | 1.491 |
| CCC(N)C[CH]C(=O)O | CCC(N)C[CH-]C(=O)O | 1.928 |
| CCC(N)CCC([O])=O | CCC(N)CCC(=O)[O-] | 3.479 |
| [CH2]S(=O)(=O)c1cc(-c2ccccc2)oc1CN | [CH2-]S(=O)(=O)c1cc(-c2ccccc2)oc1CN | 2.562 |
| CS(=O)(=O)c1cc(-c2ccccc2)oc1C[NH] | CS(=O)(=O)c1cc(-c2ccccc2)oc1C[NH-] | 1.831 |
| N#C[C]1CC(O)OC1=O | N#C[C-]1CC(O)OC1=O | 2.987 |
| C[Si](C)(C)C[CH]C(=O)O | C[Si](C)(C)C[CH-]C(=O)O | 1.622 |
| C[Si](C)(C)CCC([O])=O | C[Si](C)(C)CCC(=O)[O-] | 3.434 |
| CC#CCOP([O])(=O)OC | CC#CCOP(=O)([O-])OC | 4.353 |